Reaction energies, computed (isolated molecules, 298.15 K, ±0.5 to 1 kcal/mol):

| reaction | type | ΔH (kcal/mol) | Gibbs energy of reaction (kcal/mol) | log10 K |
| --- | --- | --- | --- | --- |
| ClN=CC=Cc1ccccc1 + O → OC(C=NCl)Cc1ccccc1 | addition of water to the C=C bond | -4.1 | 7.6 | -5.6 |
| ClN=CC=Cc1ccccc1 + Cl → ClN=CCC(Cl)c1ccccc1 | addition of hydrogen chloride to the C=C bond | -7.3 | 3.6 | -2.7 |
| ClN=CC=Cc1ccccc1 + C=CC=C → ClN=CC1CC=CCC1c1ccccc1 | Diels-Alder reaction with 1,3-butadiene | -33.6 | -18.5 | 13.6 |
| ClN=CC=Cc1ccccc1 + ClCl → ClN=CC=Cc1ccc(Cl)cc1 + Cl | chlorination of the aromatic ring | -29.1 | -28.5 | 20.9 |
| ClN=CC=Cc1ccccc1 + C → C=NCl + CC=Cc1ccccc1 | exchange of groups with methane | 11.8 | 9.7 | -7.1 |
| ClN=CC=Cc1ccccc1 + Cl → ClN=CC(Cl)Cc1ccccc1 | addition of hydrogen chloride to the C=C bond | -6.6 | 4.6 | -3.4 |
| ClN=CC=Cc1ccccc1 + BrBr → ClN=CC(Br)C(Br)c1ccccc1 | addition of bromine to the C=C bond | -19.4 | -7.5 | 5.5 |
| ClN=CC=Cc1ccccc1 + Br → ClN=CCC(Br)c1ccccc1 | addition of hydrogen bromide to the C=C bond | -9.4 | 1.5 | -1.1 |
| Clc1ccc(C=CC=Nc2ccc(Cl)cc2)cc1 + C → C=CC=Nc1ccc(Cl)cc1 + Cc1ccc(Cl)cc1 | exchange of groups with methane | 8.1 | 4.4 | -3.2 |
| Clc1ccc(C=CC=Nc2ccc(Cl)cc2)cc1 + Cl → Clc1ccc(N=CCC(Cl)c2ccc(Cl)cc2)cc1 | addition of hydrogen chloride to the C=C bond | -7.5 | 3.4 | -2.5 |
| Clc1ccc(C=CC=Nc2ccc(Cl)cc2)cc1 + ClCl → Clc1ccc(N=CC=Cc2ccc(Cl)cc2Cl)cc1 + Cl | chlorination of the aromatic ring | -27.9 | -27.1 | 19.8 |
| Clc1ccc(C=CC=Nc2ccc(Cl)cc2)cc1 + BrBr → Clc1ccc(N=CC(Br)C(Br)c2ccc(Cl)cc2)cc1 | addition of bromine to the C=C bond | -20.2 | -8.2 | 6.0 |
| Clc1ccc(C=CC=Nc2ccc(Cl)cc2)cc1 + O → OC(C=Nc1ccc(Cl)cc1)Cc1ccc(Cl)cc1 | addition of water to the C=C bond | -6.2 | 5.6 | -4.1 |
| Clc1ccc(C=CC=Nc2ccc(Cl)cc2)cc1 + ClCl → Clc1ccc(C=CC=Nc2ccc(Cl)cc2Cl)cc1 + Cl | chlorination of the aromatic ring | -26.9 | -26.1 | 19.2 |
| Clc1ccc(C=CC=Nc2ccc(Cl)cc2)cc1 + Cl → Clc1ccc(CC(Cl)C=Nc2ccc(Cl)cc2)cc1 | addition of hydrogen chloride to the C=C bond | -7.5 | 3.2 | -2.4 |
| Clc1ccc(C=CC=Nc2ccc(Cl)cc2)cc1 + O → OC(CC=Nc1ccc(Cl)cc1)c1ccc(Cl)cc1 | addition of water to the C=C bond | -4.5 | 7.5 | -5.5 |
| FC(F)(F)OC=CC=NC1CCC1 + [H][H] → CCC(C)N=CC=COC(F)(F)F | opening of the four-membered ring with hydrogen | -36.0 | -28.6 | 21.0 |
| FC(F)(F)OC=CC=NC1CCC1 + ClCl → FC(F)(F)OC=CC=NC1CCC1Cl + Cl | chlorination of a saturated carbon | -32.4 | -31.6 | 23.1 |
| FC(F)(F)OC=CC=NC1CCC1 + C → C=NC1CCC1 + CC=COC(F)(F)F | exchange of groups with methane | 10.0 | 7.4 | -5.5 |
| FC(F)(F)OC=CC=NC1CCC1 + [H][H] → CCCCN=CC=COC(F)(F)F | opening of the four-membered ring with hydrogen | -32.0 | -24.6 | 18.0 |
| FC(F)(F)OC=CC=NC1CCC1 + Cl → FC(F)(F)OCC(Cl)C=NC1CCC1 | addition of hydrogen chloride to the C=C bond | -10.5 | 0.5 | -0.3 |
| FC(F)(F)OC=CC=NC1CCC1 + C → C=COC(F)(F)F + CC=NC1CCC1 | exchange of groups with methane | 6.6 | 3.8 | -2.8 |
| FC(F)(F)OC=CC=NC1CCC1 + [H][H] → FC(F)(F)OCCC=NC1CCC1 | hydrogenation of the C=C bond | -26.5 | -17.5 | 12.9 |
| FC(F)(F)OC=CC=NC1CCC1 + ClCl → FC(F)(F)OC=CC=NC1(Cl)CCC1 + Cl | chlorination of a saturated carbon | -34.4 | -33.3 | 24.4 |
| FC=CC=NC1CO1 + [H][H] → FC=CCNC1CO1 | hydrogenation of the C=N bond | -17.0 | -8.8 | 6.5 |
| FC=CC=NC1CO1 + Br → FC(Br)CC=NC1CO1 | addition of hydrogen bromide to the C=C bond | -13.3 | -2.5 | 1.9 |
| FC=CC=NC1CO1 + C → C=NC1CO1 + CC=CF | exchange of groups with methane | 10.1 | 8.0 | -5.8 |
| FC=CC=NC1CO1 + O → OC(C=NC1CO1)CF | addition of water to the C=C bond | -8.4 | 2.9 | -2.1 |
| FC=CC=NC1CO1 + [H][H] → FCCC=NC1CO1 | hydrogenation of the C=C bond | -25.7 | -17.3 | 12.7 |
| FC=CC=NC1CO1 + ClCl → FC=CC=NC1(Cl)CO1 + Cl | chlorination of a saturated carbon | -29.6 | -28.9 | 21.2 |
| FC=CC=NC1CO1 + C → C=CF + CC=NC1CO1 | exchange of groups with methane | 6.1 | 4.1 | -3.0 |
| FC=CC=NC1CO1 + O → OC(F)CC=NC1CO1 | addition of water to the C=C bond | -18.5 | -6.7 | 4.9 |
| FCC=CC=Nc1ccc(F)cc1 + O → OC(CF)CC=Nc1ccc(F)cc1 | addition of water to the C=C bond | -10.5 | 1.3 | -1.0 |
| FCC=CC=Nc1ccc(F)cc1 + O[N+](=O)[O-] → O=[N+]([O-])c1cc(N=CC=CCF)ccc1F + O | nitration of the aromatic ring with nitric acid | -22.9 | -21.6 | 15.8 |
| FCC=CC=Nc1ccc(F)cc1 + Cl → FCC(Cl)CC=Nc1ccc(F)cc1 | addition of hydrogen chloride to the C=C bond | -11.7 | -0.6 | 0.4 |
| FCC=CC=Nc1ccc(F)cc1 + Br → FCC(Br)CC=Nc1ccc(F)cc1 | addition of hydrogen bromide to the C=C bond | -14.2 | -2.9 | 2.1 |
| FCC=CC=Nc1ccc(F)cc1 + ClCl → Fc1ccc(N=CC=CC(F)Cl)cc1 + Cl | chlorination of a saturated carbon | -30.2 | -29.4 | 21.5 |
| FCC=CC=Nc1ccc(F)cc1 + [H][H] → FCC=CCNc1ccc(F)cc1 | hydrogenation of the C=N bond | -17.7 | -9.2 | 6.7 |
| FCC=CC=Nc1ccc(F)cc1 + BrBr → FCC(Br)C(Br)C=Nc1ccc(F)cc1 | addition of bromine to the C=C bond | -23.7 | -11.5 | 8.5 |
| FCC=CC=Nc1ccc(F)cc1 + Br → FCCC(Br)C=Nc1ccc(F)cc1 | addition of hydrogen bromide to the C=C bond | -14.8 | -3.7 | 2.7 |
| N#CCC=CC=N + Cl → N#CCC(Cl)CC=N | addition of hydrogen chloride to the C=C bond | -12.4 | -1.5 | 1.1 |
| N#CCC=CC=N + O → N=CC=CCC(N)=O | addition of water to the C≡N bond | -18.2 | -7.4 | 5.4 |
| N#CCC=CC=N + Br → N#CCC(Br)CC=N | addition of hydrogen bromide to the C=C bond | -15.3 | -4.2 | 3.1 |
| N#CCC=CC=N + Br → N#CCCC(Br)C=N | addition of hydrogen bromide to the C=C bond | -15.2 | -4.2 | 3.1 |
| N#CCC=CC=N + C → C#N + CCC=CC=N | exchange of groups with methane | 7.8 | 7.6 | -5.6 |
| N#CCC=CC=N + [H][H] → N#CCCCC=N | hydrogenation of the C=C bond | -27.8 | -19.2 | 14.0 |
| N#CCC=CC=N + C=CC=C → N#CCC1CC=CCC1C=N | Diels-Alder reaction with 1,3-butadiene | -39.0 | -24.0 | 17.6 |
| N#CCC=CC=N + O → N#CCCC(O)C=N | addition of water to the C=C bond | -11.5 | 0.0 | -0.0 |
| N#CCC=CC=NCC#N + O → N#CCCC(O)C=NCC#N | addition of water to the C=C bond | -10.4 | 1.3 | -0.9 |
| N#CCC=CC=NCC#N + Cl → N#CCCC(Cl)C=NCC#N | addition of hydrogen chloride to the C=C bond | -11.0 | -0.2 | 0.2 |
| N#CCC=CC=NCC#N + [H][H] → N#CCCCC=NCC#N | hydrogenation of the C=C bond | -28.6 | -19.5 | 14.3 |
| N#CCC=CC=NCC#N + Br → N#CCN=CCC(Br)CC#N | addition of hydrogen bromide to the C=C bond | -13.6 | -2.4 | 1.8 |
| N#CCC=CC=NCC#N + C → C=CCC#N + CC=NCC#N | exchange of groups with methane | 5.8 | 3.5 | -2.6 |
| N#CCC=CC=NCC#N + O → N#CCN=CC=CCC(N)=O | addition of water to the C≡N bond | -18.8 | -8.0 | 5.8 |
| N#CCC=CC=NCC#N + [H][H] → N#CCC=CCNCC#N | hydrogenation of the C=N bond | -20.0 | -11.1 | 8.1 |
| N#CCC=CC=NCC#N + ClCl → N#CCN=CC=CC(Cl)C#N + Cl | chlorination of a saturated carbon | -22.1 | -21.6 | 15.9 |
| N#CN=CC=Cc1cccs1 + Br → N#CN=CC(Br)Cc1cccs1 | addition of hydrogen bromide to the C=C bond | -6.0 | 4.8 | -3.5 |
| N#CN=CC=Cc1cccs1 + C → C=NC#N + CC=Cc1cccs1 | exchange of groups with methane | 14.8 | 12.4 | -9.1 |
| N#CN=CC=Cc1cccs1 + BrBr → N#CN=CC(Br)C(Br)c1cccs1 | addition of bromine to the C=C bond | -15.6 | -3.9 | 2.9 |
| N#CN=CC=Cc1cccs1 + C=CC=C → N#CN=CC1CC=CCC1c1cccs1 | Diels-Alder reaction with 1,3-butadiene | -31.8 | -17.0 | 12.4 |
| N#CN=CC=Cc1cccs1 + Cl → N#CN=CC(Cl)Cc1cccs1 | addition of hydrogen chloride to the C=C bond | -3.4 | 7.3 | -5.3 |
| N#CN=CC=Cc1cccs1 + [H][H] → N#CNCC=Cc1cccs1 | hydrogenation of the C=N bond | -17.6 | -9.4 | 6.9 |
| N#CN=CC=Cc1cccs1 + O → NC(=O)N=CC=Cc1cccs1 | addition of water to the C≡N bond | -27.5 | -16.5 | 12.1 |
| N#CN=CC=Cc1cccs1 + ClCl → N#CN=CC=Cc1ccc(Cl)s1 + Cl | chlorination of the aromatic ring | -25.0 | -24.4 | 17.9 |
| N#Cc1ccc(C=CC=NC2CO2)cc1 + C → C=CC=NC1CO1 + Cc1ccc(C#N)cc1 | exchange of groups with methane | 7.3 | 4.3 | -3.1 |
| N#Cc1ccc(C=CC=NC2CO2)cc1 + O → N#Cc1ccc(C=CC=NC(O)CO)cc1 | opening of the epoxide with water | -22.7 | -11.9 | 8.7 |
| N#Cc1ccc(C=CC=NC2CO2)cc1 + Cl → N#Cc1ccc(C(Cl)CC=NC2CO2)cc1 | addition of hydrogen chloride to the C=C bond | -8.2 | 2.9 | -2.1 |
| N#Cc1ccc(C=CC=NC2CO2)cc1 + C=CC=C → N#Cc1ccc(C2CC=CCC2C=NC2CO2)cc1 | Diels-Alder reaction with 1,3-butadiene | -34.8 | -19.7 | 14.4 |
| N#Cc1ccc(C=CC=NC2CO2)cc1 + [H][H] → N#Cc1ccc(CCC=NC2CO2)cc1 | hydrogenation of the C=C bond | -22.4 | -13.5 | 9.9 |
| N#Cc1ccc(C=CC=NC2CO2)cc1 + BrBr → N#Cc1ccc(C(Br)C(Br)C=NC2CO2)cc1 | addition of bromine to the C=C bond | -20.3 | -8.4 | 6.2 |
| N#Cc1ccc(C=CC=NC2CO2)cc1 + O[N+](=O)[O-] → N#Cc1ccc(C=CC=NC2CO2)cc1[N+](=O)[O-] + O | nitration of the aromatic ring with nitric acid | -23.2 | -21.5 | 15.7 |
| N#Cc1ccc(C=CC=NC2CO2)cc1 + [H][H] → N#Cc1ccc(C=CCNC2CO2)cc1 | hydrogenation of the C=N bond | -17.9 | -9.2 | 6.8 |
| N#Cc1ccc(N=CC=CC2CC2)cc1 + [H][H] → N#Cc1ccc(NCC=CC2CC2)cc1 | hydrogenation of the C=N bond | -19.0 | -10.4 | 7.6 |
| N#Cc1ccc(N=CC=CC2CC2)cc1 + C → C#N + Cc1ccc(N=CC=CC2CC2)cc1 | exchange of groups with methane | 8.3 | 7.1 | -5.2 |
| N#Cc1ccc(N=CC=CC2CC2)cc1 + Br → N#Cc1ccc(N=CCC(Br)C2CC2)cc1 | addition of hydrogen bromide to the C=C bond | -13.7 | -2.5 | 1.8 |
| N#Cc1ccc(N=CC=CC2CC2)cc1 + O[N+](=O)[O-] → N#Cc1ccc(N=CC=CC2CC2)c([N+](=O)[O-])c1 + O | nitration of the aromatic ring with nitric acid | -23.8 | -22.5 | 16.5 |
| N#Cc1ccc(N=CC=CC2CC2)cc1 + Cl → N#Cc1ccc(N=CCC(Cl)C2CC2)cc1 | addition of hydrogen chloride to the C=C bond | -11.5 | -0.5 | 0.3 |
| N#Cc1ccc(N=CC=CC2CC2)cc1 + BrBr → N#Cc1ccc(N=CC(Br)C(Br)C2CC2)cc1 | addition of bromine to the C=C bond | -23.9 | -11.8 | 8.7 |
| N#Cc1ccc(N=CC=CC2CC2)cc1 + Br → N#Cc1ccc(N=CC(Br)CC2CC2)cc1 | addition of hydrogen bromide to the C=C bond | -12.3 | -1.3 | 1.0 |
| N#Cc1ccc(N=CC=CC2CC2)cc1 + C=CC=C → N#Cc1ccc(N=CC2CC=CCC2C2CC2)cc1 | Diels-Alder reaction with 1,3-butadiene | -36.1 | -20.9 | 15.3 |